## Conformers of C#Cc1ccc2cc(OC)oc2c1, calculated (gas phase, atoms numbered as in the SMILES, hydrogens last, ±0.4 kJ/mol)

conformer,shape,ΔE (kJ/mol)
1,C7-C8-O9-C10 0°,0.00
2,C7-C8-O9-C10 -179°,6.08